## Geometry, calculated (isolated molecules, Å, at the energy minimum)

24
C8H13NOS
H -0.12 0.05 2.35
C 2.29 0.55 0.76
H 1.02 0.98 -1.41
H 3.09 -1.54 -0.97
H 3.09 -2.06 -2.66
C 2.74 -1.30 -1.97
H -1.50 -0.38 -1.63
H 3.14 -0.33 -2.28
C -0.98 0.25 -0.92
H 1.14 -1.18 0.66
H -3.74 0.58 2.58
S 0.94 -1.30 -2.08
H -1.25 1.29 -1.15
H -0.13 1.51 1.34
C -2.66 0.56 0.96
N 3.29 1.09 0.96
C -1.36 -0.07 0.53
H -3.47 0.22 0.31
H -2.58 1.65 0.86
C 1.02 -0.11 0.47
H -1.45 -1.15 0.66
C 0.55 0.09 -1.00
O -2.91 0.19 2.31
C -0.15 0.41 1.32
SMILES: CS[C@H]1C[C@H](CO)C[C@@H]1C#N